Computed electron affinities of radicals (gas phase, 298.15 K, ±0.02 eV)

| radical | anion | electron affinity (eV) |
| --- | --- | --- |
| [S]c1ccc2ccc(Cl)cc2n1 | [S-]c1ccc2ccc(Cl)cc2n1 | 3.020 |
| [CH2]C(=O)C=NCOC(F)(F)F | [CH2-]C(=O)C=NCOC(F)(F)F | 2.630 |
| COC(=O)c1ccc2ccc([NH])nc2c1 | COC(=O)c1ccc2ccc([NH-])nc2c1 | 2.564 |
| O=C[CH]C=CC(=O)CCc1ccccc1 | O=C[CH-]C=CC(=O)CCc1ccccc1 | 2.756 |
| O=CCC=CC(=O)[CH]Cc1ccccc1 | O=CCC=CC(=O)[CH-]Cc1ccccc1 | 2.452 |
| COC1CC[C](S(C)(=O)=O)C(C)C1 | COC1CC[C-](S(C)(=O)=O)C(C)C1 | 1.895 |
| [CH2]S(=O)(=O)C1CCC(OC)CC1C | [CH2-]S(=O)(=O)C1CCC(OC)CC1C | 2.361 |
| [O]c1cc([N+](=O)[O-])ccn1 | O=[N+]([O-])c1ccnc([O-])c1 | 3.448 |
| C=CC[N]S(=O)(=O)COC | C=CC[N-]S(=O)(=O)COC | 3.244 |
| C=CCNS(=O)(=O)[CH]OC | C=CCNS(=O)(=O)[CH-]OC | 1.841 |